Conformers, computed (isolated molecules, atoms numbered as in the SMILES, hydrogens last, ±0.1 kcal/mol):

**CN(C)CO[C@](Cl)(c1nsc(C(=O)NP(C)C)n1)C(F)(F)F**

conformer	shape	energy above the lowest (kcal/mol)
1	C1-N2-C4-O5 64°; N2-C4-O5-C6 164°; C4-O5-C6-Cl7 62°; O5-C6-C8-N9 151°; S10-C11-C12-O13 -1°	0.00
2	C1-N2-C4-O5 -65°; N2-C4-O5-C6 -144°; C4-O5-C6-Cl7 64°; O5-C6-C8-N9 -12°; S10-C11-C12-O13 -3°	1.47
3	C1-N2-C4-O5 63°; N2-C4-O5-C6 149°; C4-O5-C6-Cl7 -55°; O5-C6-C8-N9 -5°; S10-C11-C12-O13 2°	3.20
4	C1-N2-C4-O5 64°; N2-C4-O5-C6 155°; C4-O5-C6-Cl7 -61°; O5-C6-C8-N9 125°; S10-C11-C12-O13 -2°	3.84
5	C1-N2-C4-O5 -173°; N2-C4-O5-C6 142°; C4-O5-C6-Cl7 62°; O5-C6-C8-N9 165°; S10-C11-C12-O13 4°	4.49

**C=CC(=O)CCC(=O)c1ccc(C(F)(F)F)cc1**

conformer	shape	energy above the lowest (kcal/mol)
1	C1-C2-C3-O4 -179°; C2-C3-C5-C6 174°; C3-C5-C6-C7 -69°; C5-C6-C7-O8 -13°; C6-C7-C9-C10 -174°	0.00
2	C1-C2-C3-O4 -179°; C2-C3-C5-C6 180°; C3-C5-C6-C7 180°; C5-C6-C7-O8 0°; C6-C7-C9-C10 0°	0.25
3	C1-C2-C3-O4 -2°; C2-C3-C5-C6 -167°; C3-C5-C6-C7 69°; C5-C6-C7-O8 7°; C6-C7-C9-C10 -2°	0.26
4	C1-C2-C3-O4 178°; C2-C3-C5-C6 178°; C3-C5-C6-C7 -68°; C5-C6-C7-O8 -37°; C6-C7-C9-C10 150°	0.46
5	C1-C2-C3-O4 -1°; C2-C3-C5-C6 -179°; C3-C5-C6-C7 -180°; C5-C6-C7-O8 0°; C6-C7-C9-C10 -179°	0.65